## Conformers (computed, gas phase, atoms numbered as in the SMILES, hydrogens last, ±0.1 kcal/mol)

### C#CNCC(=O)O

conformer: shape | energy above the lowest (kcal/mol)
- 1: C2-N3-C4-C5 165°; N3-C4-C5-O6 -14°; C4-C5-O7-H12 177° | 0.00
- 2: C2-N3-C4-C5 -79°; N3-C4-C5-O6 -14°; C4-C5-O7-H12 177° | 0.38
- 3: C2-N3-C4-C5 -68°; N3-C4-C5-O6 155°; C4-C5-O7-H12 -179° | 1.42
- 4: C2-N3-C4-C5 -179°; N3-C4-C5-O6 -154°; C4-C5-O7-H12 178° | 1.98
- 5: C2-N3-C4-C5 -89°; N3-C4-C5-O6 169°; C4-C5-O7-H12 3°; hydrogen bond O7-H···N3 2.04 Å | 2.54

### C[C@H](c1ncc(Cl)nn1)[C@H](O)S(C)(=O)=O

- 1: C1-C2-C3-N4 -57°; C1-C2-C10-O11 -62°; C2-C10-O11-H22 -173°; C2-C10-S12-C13 50°; hydrogen bond O11-H···O14 2.27 Å | 0.00
- 2: C1-C2-C3-N4 -3°; C1-C2-C10-O11 -169°; C2-C10-O11-H22 -36°; C2-C10-S12-C13 171°; hydrogen bond O11-H···N9 1.89 Å | 0.37
- 3: C1-C2-C3-N4 102°; C1-C2-C10-O11 -50°; C2-C10-O11-H22 -72°; C2-C10-S12-C13 -166°; hydrogen bond O11-H···O14 2.25 Å | 1.32
- 4: C1-C2-C3-N4 79°; C1-C2-C10-O11 -57°; C2-C10-O11-H22 -130°; C2-C10-S12-C13 -118°; hydrogen bond O11-H···O15 1.93 Å | 2.15

### C[C@H](c1ncc(Cl)nn1)[C@@H](O)S(C)(=O)=O

- 1: C1-C2-C3-N4 103°; C1-C2-C10-O11 65°; C2-C10-O11-H22 37°; C2-C10-S12-C13 -176°; hydrogen bond O11-H···N9 1.89 Å | 0.00
- 2: C1-C2-C3-N4 -76°; C1-C2-C10-O11 62°; C2-C10-O11-H22 41°; C2-C10-S12-C13 178°; hydrogen bond O11-H···N4 1.94 Å | 1.12
- 3: C1-C2-C3-N4 5°; C1-C2-C10-O11 -62°; C2-C10-O11-H22 79°; C2-C10-S12-C13 159°; hydrogen bond O11-H···O15 2.24 Å | 3.51
- 4: C1-C2-C3-N4 -72°; C1-C2-C10-O11 175°; C2-C10-O11-H22 174°; C2-C10-S12-C13 -50°; hydrogen bond O11-H···O15 2.25 Å | 3.51
- 5: C1-C2-C3-N4 -59°; C1-C2-C10-O11 167°; C2-C10-O11-H22 59°; C2-C10-S12-C13 179° | 3.66

### C[Si](C)(C)[C@H]1C[C@H]1C(F)F

- 1: C1-Si2-C5-C6 85°; C6-C7-C8-F9 -96° | 0.00
- 2: C1-Si2-C5-C6 -126°; C6-C7-C8-F9 36° | 0.56

### CN(/C=C/c1ccc(Cl)cc1)CC1CC1

- 1: C1-N2-C3-C4 -5°; C3-C4-C5-C6 -158°; C1-N2-C12-C13 -67°; N2-C12-C13-C14 159° | 0.00
- 2: C1-N2-C3-C4 -6°; C3-C4-C5-C6 -159°; C1-N2-C12-C13 -66°; N2-C12-C13-C14 -81° | 0.14
- 3: C1-N2-C3-C4 -155°; C3-C4-C5-C6 12°; C1-N2-C12-C13 72°; N2-C12-C13-C14 -160° | 0.85

### CN(/C=C\c1ccc(Cl)cc1)CC1CC1

- 1: C1-N2-C3-C4 -14°; C3-C4-C5-C6 -42°; C1-N2-C12-C13 76°; N2-C12-C13-C14 149° | 0.00
- 2: C1-N2-C3-C4 -174°; C3-C4-C5-C6 -155°; C1-N2-C12-C13 -67°; N2-C12-C13-C14 159° | 0.23
- 3: C1-N2-C3-C4 -174°; C3-C4-C5-C6 -152°; C1-N2-C12-C13 -67°; N2-C12-C13-C14 -87° | 0.25
- 4: C1-N2-C3-C4 8°; C3-C4-C5-C6 48°; C1-N2-C12-C13 59°; N2-C12-C13-C14 -94° | 1.09